Computed binding of pairs of molecules (isolated molecules, best geometry found, against the relaxed molecules far apart, ±0.4 kJ/mol)

pair: binding energy (kJ/mol)
- CC(C)C=C=O with CCl: 12.8
- CC(C)(C)C=N with C1CCOC1: 17.9
- C=C=CC#N with N: 19.0
- CC(C)Br with CCO: 19.3
- COC1CC1 with Cc1ccccc1: 19.4
- C=CC[C@@H](F)Cl with CC(C)=O: 19.5
- Cl with NO: 33.4
- CC(=O)NC=S with OC=O: 43.9